Calculated positions (nm), molecules relaxed and distorted. Atoms in the order of the SMILES, hydrogens last

C=CO[C@H](/C=C/C(N)=O)CC(C)=O

Relaxed:
atom	x (nm)	y (nm)	z (nm)
C1	0.1841	-0.2796	-0.0508
C2	0.0723	-0.3128	0.0137
O3	-0.0374	-0.2360	0.0365
C4	-0.0344	-0.1030	-0.0143
C5	0.0575	-0.0165	0.0666
C6	0.1254	0.0870	0.0175
C7	0.2081	0.1718	0.1077
N8	0.2740	0.2727	0.0445
O9	0.2176	0.1528	0.2274
C10	-0.1777	-0.0532	-0.0043
C11	-0.2030	0.0729	-0.0840
C12	-0.3273	0.1496	-0.0482
O13	-0.1282	0.1091	-0.1722
H14	0.2609	-0.3546	-0.0606
H15	0.2025	-0.1820	-0.0922
H16	0.0578	-0.4112	0.0561
H17	-0.0041	-0.1041	-0.1192
H18	0.0642	-0.0380	0.1728
H19	0.1204	0.1115	-0.0880
H20	0.3291	0.3356	0.0998
H21	0.2607	0.2913	-0.0530
H22	-0.2446	-0.1304	-0.0432
H23	-0.2057	-0.0375	0.1000
H24	-0.4128	0.0825	-0.0409
H25	-0.3136	0.1951	0.0501
H26	-0.3461	0.2271	-0.1218

42.6 kJ/mol higher:
atom	x (nm)	y (nm)	z (nm)
C1	0.1862	-0.2835	-0.0507
C2	0.0731	-0.3154	0.0129
O3	-0.0374	-0.2380	0.0361
C4	-0.0340	-0.1029	-0.0109
C5	0.0563	-0.0162	0.0661
C6	0.1265	0.0879	0.0166
C7	0.2110	0.1699	0.1074
N8	0.2753	0.2732	0.0445
O9	0.2163	0.1532	0.2300
C10	-0.1768	-0.0508	-0.0015
C11	-0.2048	0.0683	-0.0867
C12	-0.3301	0.1479	-0.0475
O13	-0.1288	0.1123	-0.1711
H14	0.2603	-0.3554	-0.0611
H15	0.2025	-0.1822	-0.0904
H16	0.0561	-0.4114	0.0545
H17	-0.0039	-0.1049	-0.1232
H18	0.0630	-0.0381	0.1753
H19	0.1185	0.1089	-0.0873
H20	0.3309	0.3353	0.0995
H21	0.2633	0.2908	-0.0555
H22	-0.2448	-0.1315	-0.0411
H23	-0.2056	-0.0397	0.0977
H24	-0.4114	0.0847	-0.0396
H25	-0.3137	0.1944	0.0494
H26	-0.3455	0.2263	-0.1191

CS(=O)(=O)[C@H]1CCC=C[C@@H]1c1ccc(N)cc1

134.8 kJ/mol higher:
atom	x (nm)	y (nm)	z (nm)
C1	0.1777	0.1625	-0.1054
S2	0.2366	0.0693	0.0328
O3	0.2082	0.1429	0.1530
O4	0.3722	0.0329	0.0023
C5	0.1394	-0.0825	0.0350
C6	0.2200	-0.1910	0.1062
C7	0.1505	-0.3256	0.0892
C8	0.0031	-0.3155	0.1144
C9	-0.0617	-0.1991	0.1225
C10	0.0028	-0.0640	0.1025
C11	-0.0888	0.0287	0.0260
C12	-0.1404	-0.0079	-0.0984
C13	-0.2199	0.0789	-0.1716
C14	-0.2514	0.2055	-0.1216
N15	-0.3263	0.2954	-0.1977
C16	-0.1966	0.2226	-0.0047
C17	-0.1213	0.1546	0.0758
H18	0.2420	0.2503	-0.1085
H19	0.0740	0.1908	-0.0909
H20	0.1909	0.1034	-0.1956
H21	0.1263	-0.1098	-0.0702
H22	0.2262	-0.1657	0.2123
H23	0.3213	-0.1943	0.0669
H24	0.1681	-0.3644	-0.0116
H25	0.1945	-0.3983	0.1575
H26	-0.0523	-0.4076	0.1278
H27	-0.1680	-0.1980	0.1434
H28	0.0212	-0.0186	0.2002
H29	-0.1181	-0.1061	-0.1387
H30	-0.2584	0.0486	-0.2682
H31	-0.3882	0.2520	-0.2642
H32	-0.3740	0.3657	-0.1438
H33	-0.2244	0.3399	0.0437
H34	-0.0810	0.1857	0.1713

Relaxed:
atom	x (nm)	y (nm)	z (nm)
C1	0.1777	0.1625	-0.1054
S2	0.2366	0.0693	0.0328
O3	0.2082	0.1429	0.1530
O4	0.3722	0.0329	0.0023
C5	0.1394	-0.0825	0.0350
C6	0.2200	-0.1910	0.1062
C7	0.1505	-0.3256	0.0892
C8	0.0031	-0.3155	0.1144
C9	-0.0617	-0.1991	0.1225
C10	0.0028	-0.0640	0.1025
C11	-0.0888	0.0287	0.0260
C12	-0.1404	-0.0079	-0.0984
C13	-0.2199	0.0789	-0.1716
C14	-0.2514	0.2055	-0.1216
N15	-0.3263	0.2954	-0.1977
C16	-0.2013	0.2422	0.0034
C17	-0.1213	0.1546	0.0758
H18	0.2420	0.2503	-0.1085
H19	0.0740	0.1908	-0.0909
H20	0.1909	0.1034	-0.1956
H21	0.1263	-0.1098	-0.0702
H22	0.2262	-0.1657	0.2123
H23	0.3213	-0.1943	0.0669
H24	0.1681	-0.3644	-0.0116
H25	0.1945	-0.3983	0.1575
H26	-0.0523	-0.4076	0.1278
H27	-0.1680	-0.1980	0.1434
H28	0.0212	-0.0186	0.2002
H29	-0.1181	-0.1061	-0.1387
H30	-0.2584	0.0486	-0.2682
H31	-0.3882	0.2520	-0.2642
H32	-0.3740	0.3657	-0.1438
H33	-0.2244	0.3399	0.0437
H34	-0.0810	0.1857	0.1713

COC/C=C/C=N/OC(F)(F)F

15.4 kJ/mol higher:
atom	x (nm)	y (nm)	z (nm)
C1	-0.2334	-0.3230	0.0507
O2	-0.1520	-0.2094	0.0327
C3	-0.1309	-0.1824	-0.1031
C4	-0.0437	-0.0627	-0.1194
C5	0.0071	0.0082	-0.0180
C6	0.0903	0.1240	-0.0427
N7	0.1370	0.1894	0.0568
O8	0.2145	0.2978	0.0074
C9	0.2638	0.3679	0.1130
F10	0.1680	0.4195	0.1888
F11	0.3419	0.2943	0.1909
F12	0.3354	0.4666	0.0618
H13	-0.3319	-0.3085	0.0052
H14	-0.2451	-0.3378	0.1576
H15	-0.1872	-0.4120	0.0069
H16	-0.2267	-0.1647	-0.1541
H17	-0.0842	-0.2686	-0.1528
H18	-0.0223	-0.0339	-0.2218
H19	-0.0130	-0.0192	0.0845
H20	0.1144	0.1578	-0.1547

Relaxed:
atom	x (nm)	y (nm)	z (nm)
C1	-0.2334	-0.3230	0.0507
O2	-0.1520	-0.2094	0.0327
C3	-0.1309	-0.1824	-0.1031
C4	-0.0437	-0.0627	-0.1194
C5	0.0071	0.0082	-0.0180
C6	0.0903	0.1240	-0.0427
N7	0.1370	0.1894	0.0568
O8	0.2145	0.2978	0.0074
C9	0.2638	0.3679	0.1130
F10	0.1680	0.4195	0.1888
F11	0.3419	0.2943	0.1909
F12	0.3354	0.4666	0.0618
H13	-0.3319	-0.3085	0.0052
H14	-0.2451	-0.3378	0.1576
H15	-0.1872	-0.4120	0.0069
H16	-0.2267	-0.1647	-0.1541
H17	-0.0842	-0.2686	-0.1528
H18	-0.0223	-0.0339	-0.2218
H19	-0.0130	-0.0192	0.0845
H20	0.1122	0.1547	-0.1446

CC[C@H]1CC[C@H](OC(C)=O)C1

35.0 kJ/mol higher:
atom	x (nm)	y (nm)	z (nm)
C1	0.1134	0.3126	0.1375
C2	0.1522	0.2198	0.0199
C3	0.0603	0.0991	0.0098
C4	-0.0892	0.1290	-0.0112
C5	-0.1469	0.0020	-0.0789
C6	-0.0300	-0.0849	-0.1165
O7	-0.0094	-0.1851	-0.0147
C8	-0.0937	-0.2924	-0.0204
C9	-0.0657	-0.3914	0.0888
O10	-0.1771	-0.3024	-0.1064
C11	0.0928	0.0071	-0.1036
H12	0.1219	0.2575	0.2291
H13	0.0167	0.3512	0.1292
H14	0.1783	0.3987	0.1410
H15	0.1403	0.2764	-0.0738
H16	0.2485	0.1885	0.0276
H17	0.0642	0.0400	0.1049
H18	-0.0975	0.2111	-0.0792
H19	-0.1415	0.1564	0.0759
H20	-0.2023	0.0259	-0.1689
H21	-0.2176	-0.0526	-0.0201
H22	-0.0376	-0.1368	-0.2124
H23	-0.1276	-0.4818	0.0767
H24	0.0389	-0.4189	0.0828
H25	-0.0834	-0.3457	0.1844
H26	0.0965	0.0617	-0.1976
H27	0.1845	-0.0548	-0.0964

Relaxed:
atom	x (nm)	y (nm)	z (nm)
C1	0.1135	0.3129	0.1362
C2	0.1482	0.2215	0.0194
C3	0.0589	0.0988	0.0108
C4	-0.0893	0.1298	-0.0143
C5	-0.1480	0.0032	-0.0804
C6	-0.0279	-0.0861	-0.1150
O7	-0.0093	-0.1878	-0.0136
C8	-0.0912	-0.2939	-0.0226
C9	-0.0638	-0.3927	0.0869
O10	-0.1754	-0.3065	-0.1081
C11	0.0927	0.0054	-0.1053
H12	0.1216	0.2594	0.2309
H13	0.0115	0.3504	0.1280
H14	0.1803	0.3987	0.1405
H15	0.1402	0.2770	-0.0746
H16	0.2523	0.1895	0.0278
H17	0.0677	0.0419	0.1039
H18	-0.0962	0.2146	-0.0829
H19	-0.1425	0.1575	0.0764
H20	-0.2039	0.0271	-0.1708
H21	-0.2161	-0.0506	-0.0148
H22	-0.0386	-0.1364	-0.2106
H23	-0.1275	-0.4794	0.0738
H24	0.0410	-0.4219	0.0851
H25	-0.0835	-0.3463	0.1833
H26	0.0995	0.0638	-0.1975
H27	0.1856	-0.0499	-0.0926